Bonds broken and formed, calculated (isolated molecules, 298.15 K, bond dissociation enthalpies in kJ/mol, from a machine-learned potential, ±2 kJ/mol)

CC(=O)Nc1ccoc1 + OO (hydrogen peroxide) → O (water) + CC(=O)Nc1cocc1O: ΔH -269 kJ/mol
  broken: H-C in CC(=O)Nc1ccoc1 503, O-O in OO (hydrogen peroxide) 210
  formed: H-O in O (water) 496, C-O in CC(=O)Nc1cocc1O 486